Bond dissociation enthalpies, computed (gas phase, 298.15 K, machine-learned potential, ±2 kJ/mol)

CC(C)C1COC(CO)C1:

bond	radicals formed	bond dissociation enthalpy (kJ/mol)
C-C	CC(C)C1C[CH]OC1 + [CH2]O	353
C-C	C[CH]C (isopropyl radical) + OCC1C[CH]CO1	360
C-C	[CH3] (methyl radical) + C[CH]C1COC(CO)C1	370
C-H	CC(C)C1CO[C](CO)C1 + [H] (hydrogen atom)	392
C-H	CC(C)C1[CH]OC(CO)C1 + [H] (hydrogen atom)	394
C-H	CC(C)C1COC([CH]O)C1 + [H] (hydrogen atom)	397
C-O	[CH2]C1CC(C(C)C)CO1 + [OH] (hydroxyl radical)	405
C-H	CC(C)[C]1COC(CO)C1 + [H] (hydrogen atom)	406
C-H	C[C](C)C1COC(CO)C1 + [H] (hydrogen atom)	409
C-H	CC(C)C1[CH]C(CO)OC1 + [H] (hydrogen atom)	415
C-H	[CH2]C(C)C1COC(CO)C1 + [H] (hydrogen atom)	427
O-H	CC(C)C1COC(C[O])C1 + [H] (hydrogen atom)	448

CC(C)C1COC(Cc2ccccc2)C1:

bond	radicals formed	bond dissociation enthalpy (kJ/mol)
C-C	CC(C)C1C[CH]OC1 + [CH2]c1ccccc1 (benzyl radical)	314
C-C	C[CH]C (isopropyl radical) + [CH]1COC(Cc2ccccc2)C1	363
C-C	[CH3] (methyl radical) + C[CH]C1COC(Cc2ccccc2)C1	370
C-H	CC(C)C1COC([CH]c2ccccc2)C1 + [H] (hydrogen atom)	383
C-H	CC(C)C1CO[C](Cc2ccccc2)C1 + [H] (hydrogen atom)	390
C-H	CC(C)C1[CH]OC(Cc2ccccc2)C1 + [H] (hydrogen atom)	392
C-H	CC(C)[C]1COC(Cc2ccccc2)C1 + [H] (hydrogen atom)	409
C-H	C[C](C)C1COC(Cc2ccccc2)C1 + [H] (hydrogen atom)	409
C-H	CC(C)C1[CH]C(Cc2ccccc2)OC1 + [H] (hydrogen atom)	414
C-H	[CH2]C(C)C1COC(Cc2ccccc2)C1 + [H] (hydrogen atom)	427
C-C	[CH2]C1CC(C(C)C)CO1 + [c]1ccccc1 (phenyl radical)	440
C-H	CC(C)C1COC(Cc2[c]cccc2)C1 + [H] (hydrogen atom)	469
C-H	CC(C)C1COC(Cc2c[c]ccc2)C1 + [H] (hydrogen atom)	470
C-H	CC(C)C1COC(Cc2cc[c]cc2)C1 + [H] (hydrogen atom)	472